# Calculated isomers (isolated molecules, 298.15 K, machine-learned potential, ±1.1 kJ/mol)

## C8H10N6O4

isomer	enthalpy above the lowest of these (kJ/mol)
NCOc1cncnc1C(=O)N(C=O)/C(N)=N/O	0.0
NCOc1cncnc1C(=O)N(C=O)/C(N)=N\O	13.0

## C9H13ClFN5OS

isomer	enthalpy above the lowest of these (kJ/mol)
O=C(Nc1sncc1F)N[C@H]1CCCN[C@H](Cl)N1	0.0
O=C(Nc1sncc1F)N[C@H]1CCCN[C@@H](Cl)N1	13.5

## C5H10O3S

isomer	enthalpy above the lowest of these (kJ/mol)
CO/C=C\CS(C)(=O)=O	2.4
CO/C=C/CS(C)(=O)=O	0.0

## C11H19BrClN3O4S

isomer	enthalpy above the lowest of these (kJ/mol)
CC(=O)N[C@H]1[C@H](Cl)NCC[C@@H](Br)[C@@]1(NC(C)=O)S(C)(=O)=O	18.8
CC(=O)N[C@H]1[C@H](Cl)NCC[C@H](Br)[C@@]1(NC(C)=O)S(C)(=O)=O	1.2
CC(=O)N[C@H]1[C@H](Cl)NCC[C@H](Br)[C@]1(NC(C)=O)S(C)(=O)=O	0.0
CC(=O)N[C@H]1[C@H](Cl)NCC[C@@H](Br)[C@]1(NC(C)=O)S(C)(=O)=O	17.0

## C10H10O2

isomer	enthalpy above the lowest of these (kJ/mol)
Cc1ccc(/C=C\C(=O)O)cc1	21.8
Cc1ccc(/C=C/C(=O)O)cc1	0.0

## C12H20O

isomer	enthalpy above the lowest of these (kJ/mol)
COC/C=C/C=C/C=C/C(C)(C)C	0.0
COC/C=C/C=C\C=C/C(C)(C)C	24.1
COC/C=C/C=C\C=C\C(C)(C)C	5.6
COC/C=C/C=C/C=C\C(C)(C)C	16.6